## Computed dissociation curves (isolated molecules, molecules kept rigid in the shapes that they have in contact, zero with the same shapes far apart, machine-learned potential, ±0.4 kJ/mol)

### N#C[C@@H]1CCO1 and dimethyl sulfide, CSC, C···S

distance (Å): interaction energy (kJ/mol)
- 3.17: -18
- 3.37: -25
- 3.57: -26
- 3.77: -25
- 3.97: -23
- 4.27: -19
- 4.57: -16
- 5.07: -11
- 5.57: -7
- 6.57: -4
- 7.57: -2
- 9.57: -1

### CSCC(=O)S and methane, C, S···C

- 3.53: -6
- 3.73: -8
- 3.93: -9
- 4.13: -8
- 4.33: -8
- 4.63: -6
- 4.93: -5
- 5.43: -3
- 5.93: -2
- 6.93: -1
- 7.93: 0
- 9.93: 0

### OC1CCC1 and hydrogen fluoride, F, O···H

- 1.26: -5
- 1.46: -39
- 1.66: -46
- 1.86: -42
- 2.06: -36
- 2.36: -26
- 2.66: -19
- 3.16: -11
- 3.66: -7
- 4.66: -3
- 5.66: -1
- 7.66: -1

### O=CCC1CC1 and chlorobenzene, Clc1ccccc1, C···Cl

- 3.06: -12
- 3.26: -20
- 3.46: -21
- 3.66: -20
- 3.86: -18
- 4.16: -14
- 4.46: -11
- 4.96: -7
- 5.46: -4
- 6.46: -2
- 7.46: -1
- 9.46: 0